## Bonds broken and formed (calculated, gas phase, 298.15 K, bond dissociation enthalpies in kJ/mol, ±2 kJ/mol)

ON=Cc1nnon1 + hydrogen, [H][H] -> c1nnon1 + C=NO
Broken: C-C in ON=Cc1nnon1 501.3, H-H in hydrogen, [H][H] 435.4
Formed: C-H in c1nnon1 515.0, C-H in C=NO 440.4
ΔH = 936.7 - 955.4 = -18.7 kJ/mol

ON=Cc1nnsn1 + hydrogen fluoride, F -> ON=CF + c1nnsn1
Broken: C-C in ON=Cc1nnsn1 476.1, F-H in hydrogen fluoride, F 570.3
Formed: C-F in ON=CF 499.8, C-H in c1nnsn1 488.7
ΔH = 1046.4 - 988.5 = 57.9 kJ/mol